A relaxed molecule: computed positions (Å); atoms in the order of the SMILES, hydrogens last

atom,x (Å),y (Å),z (Å)
Cl1,0.236,-0.791,-3.033
C2,0.650,-1.369,-1.383
C3,0.130,-0.438,-0.339
C4,0.854,0.675,0.072
C5,0.311,1.506,1.040
C6,-0.940,1.192,1.559
N7,-1.651,0.127,1.181
C8,-1.112,-0.661,0.249
H9,1.733,-1.443,-1.352
H10,0.216,-2.359,-1.289
H11,1.824,0.885,-0.361
H12,0.842,2.378,1.389
H13,-1.391,1.819,2.316
H14,-1.701,-1.521,-0.047

SMILES: ClCc1cccnc1